Computed conformers of N#Cc1cccc2ccc(C(=O)O)cc12 (gas phase, atoms numbered as in the SMILES, hydrogens last, ±0.1 kcal/mol)

conformer: shape | relative energy (kcal/mol)
1: C9-C10-C11-O12 0°; C10-C11-O13-H21 -180° | 0.00
2: C9-C10-C11-O12 180°; C10-C11-O13-H21 -180° | 0.66
3: C9-C10-C11-O12 17°; C10-C11-O13-H21 6° | 5.79
4: C9-C10-C11-O12 -156°; C10-C11-O13-H21 8° | 7.36